## Computed geometry of CC/C=C\C=C\c1ccc(F)cc1, C12H13F (gas phase, Å, at the energy minimum)

Rotational constants (GHz): 2.333, 0.261, 0.238

26
C12H13F
H 1.5743 -3.8038 3.1991
H -0.8758 -2.8000 2.9729
H 0.8488 -2.7412 0.4183
C 0.5765 -3.1841 1.3750
F 0.2700 4.2087 -3.9916
H 2.2915 -2.3900 2.4337
H 2.5572 -3.9962 1.7482
C -0.6344 1.6879 -0.8591
C 0.3990 1.3826 -1.7546
C -0.4638 -2.3631 2.0693
C 1.8258 -3.3551 2.2384
C 0.7065 2.2263 -2.8103
H -2.1434 3.1312 -0.3727
C -1.3454 2.8755 -1.0571
C -0.4856 -0.3823 0.5560
C -0.0288 3.3893 -2.9701
H 0.1583 -4.1692 1.1546
C -1.0528 3.7335 -2.1103
H 0.9783 0.4798 -1.6256
H -1.6626 -0.6764 2.3346
C -0.9953 0.8293 0.2685
H -1.6008 4.6506 -2.2653
C -0.9115 -1.1479 1.7103
H -1.7600 1.2276 0.9281
H 1.5046 2.0001 -3.5014
H 0.2695 -0.8131 -0.0889